Calculated reaction enthalpies from bond strengths (isolated molecules, 298.15 K, bond dissociation enthalpies in kJ/mol, ±2 kJ/mol)

N#CNC(=O)NCF + ammonia, N -> NNC(=O)NCF + hydrogen cyanide, C#N: ΔH 101 kJ/mol
  broken: N-C in N#CNC(=O)NCF 490, N-H in ammonia, N 449
  formed: N-N in NNC(=O)NCF 310, C-H in hydrogen cyanide, C#N 528

O=[N+]([O-])C1CCN1 + methane, C -> nitromethane, C[N+](=O)[O-] + C1CNC1: ΔH 49 kJ/mol
  broken: N-C in O=[N+]([O-])C1CCN1 261, C-H in methane, C 438
  formed: N-C in nitromethane, C[N+](=O)[O-] 253, C-H in C1CNC1 397